Computed conformers (isolated molecules, atoms numbered as in the SMILES, hydrogens last, ±0.4 kJ/mol)

**O=CC=C=Cc1ccc(C(F)(F)F)cc1**

conformer: shape, relative energy (kJ/mol)
1: O1-C2-C3-C4 -179°; C4-C5-C6-C7 -1°; C8-C9-C10-F11 40°, 0.0
2: O1-C2-C3-C4 179°; C4-C5-C6-C7 1°; C8-C9-C10-F11 152°, 0.1
3: O1-C2-C3-C4 179°; C4-C5-C6-C7 3°; C8-C9-C10-F11 -130°, 0.3
4: O1-C2-C3-C4 0°; C4-C5-C6-C7 -175°; C8-C9-C10-F11 143°, 11.9

**OB(O)CN1[C@@H]2OCN[C@@]2(B(O)O)C[C@H]2CCC[C@]21[C@@H](O)Br**

1: H23-O1-B2-O3 -3°; O1-B2-O3-H24 170°; O1-B2-C4-N5 151°; B2-C4-N5-C6 91°; N9-C10-B11-O12 47°; C4 on N5 equatorial; O7 on C6 equatorial; N9 on C10 equatorial; B11 on C10 axial; C16 on C15 equatorial; C18 on C19 axial; C20 on C19 equatorial; hydrogen bond O3-H···O7 1.88 Å; hydrogen bond O13-H···N5 2.06 Å, 0.0
2: H23-O1-B2-O3 178°; O1-B2-O3-H24 174°; O1-B2-C4-N5 -62°; B2-C4-N5-C6 102°; N9-C10-B11-O12 89°; C4 on N5 equatorial; O7 on C6 equatorial; N9 on C10 equatorial; B11 on C10 axial; C16 on C15 equatorial; C18 on C19 axial; C20 on C19 equatorial; hydrogen bond O1-H···O7 1.87 Å, 12.1
3: H23-O1-B2-O3 4°; O1-B2-O3-H24 -2°; O1-B2-C4-N5 38°; B2-C4-N5-C6 73°; N9-C10-B11-O12 87°; C4 on N5 equatorial; O7 on C6 equatorial; N9 on C10 equatorial; B11 on C10 axial; C16 on C15 equatorial; C18 on C19 axial; C20 on C19 equatorial; hydrogen bond O13-H···O1 2.03 Å, 14.8
4: H23-O1-B2-O3 179°; O1-B2-O3-H24 -176°; O1-B2-C4-N5 -51°; B2-C4-N5-C6 105°; N9-C10-B11-O12 67°; C4 on N5 equatorial; O7 on C6 equatorial; N9 on C10 equatorial; B11 on C10 axial; C16 on C15 equatorial; C18 on C19 axial; C20 on C19 equatorial; hydrogen bond O1-H···O7 1.89 Å; hydrogen bond O13-H···N5 2.17 Å, 18.0
5: H23-O1-B2-O3 7°; O1-B2-O3-H24 -1°; O1-B2-C4-N5 38°; B2-C4-N5-C6 75°; N9-C10-B11-O12 -113°; C4 on N5 equatorial; O7 on C6 equatorial; N9 on C10 equatorial; B11 on C10 axial; C16 on C15 equatorial; C18 on C19 axial; C20 on C19 equatorial; hydrogen bond O12-H···O1 2.20 Å; hydrogen bond O12-H···N5 2.26 Å, 19.6

**OB(O)CN1[C@@H]2OCN[C@@]2(B(O)O)C[C@H]2CCC[C@]21[C@H](O)Br**

1: H23-O1-B2-O3 0°; O1-B2-O3-H24 -174°; O1-B2-C4-N5 -144°; B2-C4-N5-C6 81°; N9-C10-B11-O12 102°; hydrogen bond O3-H···O21 2.26 Å; hydrogen bond O13-H···O7 2.14 Å, 0.0
2: H23-O1-B2-O3 5°; O1-B2-O3-H24 -4°; O1-B2-C4-N5 39°; B2-C4-N5-C6 74°; N9-C10-B11-O12 -90°; C4 on N5 equatorial; O7 on C6 equatorial; N9 on C10 equatorial; B11 on C10 axial; C16 on C15 equatorial; C18 on C19 axial; C20 on C19 equatorial; hydrogen bond O12-H···O1 2.07 Å, 10.1
3: H23-O1-B2-O3 175°; O1-B2-O3-H24 174°; O1-B2-C4-N5 135°; B2-C4-N5-C6 102°; N9-C10-B11-O12 52°; hydrogen bond O3-H···O7 1.92 Å; hydrogen bond O13-H···N5 1.94 Å, 12.8
4: H23-O1-B2-O3 172°; O1-B2-O3-H24 -171°; O1-B2-C4-N5 90°; B2-C4-N5-C6 101°; N9-C10-B11-O12 98°; hydrogen bond O1-H···O21 2.04 Å; hydrogen bond O3-H···O7 2.13 Å; hydrogen bond O13-H···O7 2.12 Å, 27.0